Bond lengths and angles of O=C[C@H]1CC[C@@H](S)C1, computed (isolated molecules, atoms numbered as in the SMILES, hydrogens last):

bond	length (Å)
O1=C2	1.208
C2-C3	1.505
C3-C4	1.542
C4-C5	1.526
C5-C6	1.537
C6-S7	1.812
C6-C8	1.550
C8-C3	1.529

angle	value (degrees)
O1-C2-C3	124.8
C2-C3-C4	107.6
C2-C3-C8	112.6
C4-C3-C8	104.0
C3-C4-C5	102.4
C4-C5-C6	104.3
C5-C6-S7	113.8
C5-C6-C8	105.9
S7-C6-C8	114.6
C6-C8-C3	105.9